Enthalpies of isomers (calculated, gas phase, 298.15 K)

C16H21N3O3S (±1.4 kJ/mol):

| isomer | relative enthalpy (kJ/mol) |
| --- | --- |
| O=S(=O)(CN[C@]12CCCC[C@@H]1COC2)c1cccc2[nH]ncc12 | 8 |
| O=S(=O)(CN[C@]12CCCC[C@H]1COC2)c1cccc2[nH]ncc12 | 0 |

C14H15N3O2 (±3 kJ/mol):

| isomer | relative enthalpy (kJ/mol) |
| --- | --- |
| ONc1c(/C=N/[C@H]2CCCO2)ncc2ccccc12 | 253 |
| C=Cc1ccccc1COc1ncnn1C(=O)CC | 148 |
| O=C(OC1CCCCC1)c1ccc2nncnc2c1 | 94 |
| C[C@H](CO)[C@@H](CO)c1cc2ncncc2cc1C#N | 93 |
| N#Cc1cc(O)ccc1NC(=O)[C@]12CCC[C@H]1CN2 | 86 |
| O=C(Nc1cccc2ncncc12)[C@H]1CCCOC1 | 35 |
| O=C(Nc1cnc2cnccc2c1)[C@H]1CCCCO1 | 26 |
| NCc1cccc(C(=O)Cc2cc(N)ncc2O)c1 | 25 |
| CCc1cnc(C=O)c2ccc(N)c(NC(C)=O)c12 | 0 |

C4H8ClNO3 (±1.7 kJ/mol):

| isomer | relative enthalpy (kJ/mol) |
| --- | --- |
| COCOC(=O)[C@H](N)Cl | 114 |
| NC(=O)COCOCCl | 107 |
| N[C@H](CO)C(=O)OCCl | 91 |
| NCCOC(=O)[C@H](O)Cl | 86 |
| COCOC(=O)NCCl | 81 |
| O=C(O)[C@H](Cl)NCCO | 69 |
| O=C(NCCO)OCCl | 69 |
| O=C(NCCl)OCCO | 55 |
| CC(=O)OC[C@](N)(O)Cl | 28 |
| NC(=O)[C@H](O)[C@H](O)CCl | 24 |
| NC(=O)C(O)(O)CCCl | 4 |
| CC(=O)NC(O)(O)CCl | 0 |